# Geometry and vibrations (calculated, gas phase, Å, at the energy minimum)

## O=C(/C=C\[C@H](O)B(O)O)Cc1ccccc1, C11H13BO4

Vibrational wavenumbers, cm⁻¹: 20, 26, 33, 75, 95, 120, 151, 166, 204, 243, 302, 320, 329, 352, 380, 410, 422, 468, 491, 536, 551, 568, 627, 636, 680, 708, 712, 748, 792, 821, 840, 852, 861, 882, 934, 956, 990, 1008, 1012, 1019, 1020, 1050, 1056, 1078, 1097, 1134, 1138, 1174, 1201, 1201, 1220, 1239, 1247, 1301, 1312, 1334, 1364, 1366, 1407, 1442, 1470, 1477, 1489, 1532, 1633, 1647, 1652, 1715, 3013, 3059, 3123, 3160, 3172, 3174, 3183, 3188, 3198, 3209, 3602, 3821, 3859
Zero-point energy: 144.5 kcal/mol
Entropy at 298.15 K (vibrations below 60 cm^-1 counted as 60): 517.6 J/(mol K)
Rotational constants (GHz): 1.161, 0.234, 0.222

29
O=C(/C=C\[C@H](O)B(O)O)Cc1ccccc1 C11H13BO4
C -0.9512 -3.8077 -1.8745
O 0.1134 1.1210 3.2442
H 1.2505 0.1922 -1.0361
C 0.8475 0.8352 -0.2644
H -0.4935 1.0807 2.4856
C -0.4695 -2.9461 -2.8523
H 1.9679 1.7209 4.7132
H 2.7510 1.5017 0.2644
H -0.8396 -4.8763 -1.9899
C -0.6166 0.8889 -0.1647
B 1.1738 1.8956 2.9478
H 0.0170 -3.3423 -3.7323
H -2.4335 0.7226 -1.2361
C -0.6133 -1.5701 -2.7016
C 1.3718 2.5947 1.5268
H -2.2105 -1.5125 0.2810
H -1.0087 0.9696 -2.2662
H -1.9556 -3.9534 0.0186
H -0.2387 -0.9014 -3.4660
H 2.8152 3.5471 2.4124
C -1.3913 0.4480 -1.3884
O 2.1476 2.1434 3.8708
O -1.2101 1.2465 0.8458
C -1.7239 -1.9153 -0.5984
H 0.4263 3.0878 1.2746
C -1.2440 -1.0433 -1.5771
C -1.5792 -3.2887 -0.7461
C 1.6890 1.5870 0.4659
O 2.4084 3.5741 1.5429

## C=CO[C@H](/C=C/SC)c1ccc(N)cc1, C12H15NOS

Vibrational wavenumbers, cm⁻¹: 32, 39, 42, 63, 90, 122, 136, 150, 170, 183, 236, 239, 277, 295, 333, 346, 388, 415, 446, 492, 543, 604, 631, 652, 660, 708, 738, 748, 762, 818, 832, 833, 842, 849, 894, 954, 967, 970, 976, 981, 990, 995, 1020, 1034, 1076, 1094, 1143, 1195, 1223, 1237, 1243, 1305, 1309, 1322, 1335, 1354, 1359, 1364, 1385, 1446, 1472, 1477, 1492, 1560, 1635, 1658, 1668, 1675, 1678, 2992, 3049, 3140, 3151, 3155, 3161, 3164, 3172, 3179, 3181, 3196, 3203, 3275, 3567, 3669
Zero-point energy: 153.6 kcal/mol
Entropy at 298.15 K (vibrations below 60 cm^-1 counted as 60): 536.1 J/(mol K)
Rotational constants (GHz): 0.571, 0.372, 0.252

30
C=CO[C@H](/C=C/SC)c1ccc(N)cc1 C12H15NOS
H -3.0532 -1.3731 0.1973
C -0.9300 -1.2163 0.7395
C 0.8329 -3.0892 1.9519
H -4.1530 2.7968 -2.6218
H -2.5682 2.9643 -1.8507
H 0.9062 -2.1104 2.3968
N 3.5064 2.1880 -0.4265
H 0.6198 -1.1858 -1.4881
C 0.9425 -0.4510 -0.7633
C 2.4557 1.3212 -0.1170
H -2.8370 1.6987 -3.0774
H -1.4849 1.1717 -0.5106
C 0.2714 -0.3541 0.4532
C 1.7799 1.4256 1.0992
H -1.0637 -1.2922 1.8258
H 3.9894 2.5543 0.3766
C 0.0664 -3.3673 0.8966
H 2.1001 2.1582 1.8287
C -3.2844 2.2541 -2.2576
O -0.7761 -2.5433 0.2256
H 4.1546 1.8221 -1.1038
H 0.1950 0.6814 2.3287
H 2.5363 0.2825 -1.9948
S -3.8683 1.1411 -0.9661
H 0.0453 -4.3536 0.4550
H 1.4278 -3.8857 2.3694
C 2.0225 0.3716 -1.0462
C 0.7041 0.5915 1.3764
C -2.3338 0.5019 -0.4277
C -2.2038 -0.7029 0.1308

## C=CO[C@H](/C=C\SC)c1ccc(N)cc1, C12H15NOS

Vibrational wavenumbers, cm⁻¹: 19, 29, 50, 62, 95, 111, 147, 163, 176, 192, 240, 260, 270, 294, 356, 399, 413, 421, 479, 521, 542, 596, 629, 640, 652, 710, 719, 731, 742, 771, 829, 830, 840, 844, 892, 950, 953, 974, 977, 980, 990, 1001, 1028, 1036, 1070, 1096, 1144, 1198, 1207, 1235, 1244, 1303, 1306, 1330, 1352, 1356, 1358, 1379, 1388, 1448, 1474, 1477, 1491, 1560, 1635, 1654, 1658, 1675, 1678, 3032, 3049, 3141, 3152, 3155, 3163, 3168, 3171, 3175, 3181, 3202, 3203, 3265, 3565, 3667
Zero-point energy: 153.8 kcal/mol
Entropy at 298.15 K (vibrations below 60 cm^-1 counted as 60): 531.5 J/(mol K)
Rotational constants (GHz): 0.825, 0.308, 0.242

30
C=CO[C@H](/C=C\SC)c1ccc(N)cc1 C12H15NOS
C -2.2610 0.6828 -0.1866
H -1.8031 -1.3055 -0.6412
H -4.0342 2.9341 -0.1697
C -0.2252 -0.5259 0.6737
C 3.1043 -0.3614 -2.0675
H 3.0485 1.7563 -1.7138
H -3.1594 0.6851 -0.7919
C 0.9596 -0.4913 -0.2561
C -1.7392 -0.9064 3.0350
C -1.5101 -0.4177 -0.0933
H -4.0837 2.2615 1.4819
C 1.4545 -1.6479 -0.8534
H 1.1748 1.6398 -0.1250
N 4.1351 -0.2930 -3.0097
H 2.8929 -2.4936 -2.1992
O -0.1857 -1.7619 1.3864
H -0.1446 0.3034 1.3831
C -3.5172 2.8736 0.7852
H -2.2613 -1.1473 3.9473
S -1.8549 2.2149 0.5570
C 1.5464 0.7290 -0.5790
H -0.8417 -2.8179 2.9548
H 1.0181 -2.6047 -0.6047
H 4.6786 -1.1367 -3.0846
H -1.8826 0.0732 2.6054
H -3.4059 3.8751 1.1926
C -0.9531 -1.8427 2.5024
C 2.6044 0.7985 -1.4745
H 4.7301 0.5122 -2.9088
C 2.5154 -1.5856 -1.7460

## CC[C@H]1CCC(=O)[C@@H](N)C1, C8H15NO

Vibrational wavenumbers, cm⁻¹: 59, 88, 123, 156, 174, 195, 255, 287, 336, 357, 401, 449, 457, 491, 601, 707, 744, 780, 840, 882, 915, 938, 946, 981, 1018, 1045, 1070, 1087, 1095, 1124, 1162, 1179, 1194, 1238, 1254, 1279, 1298, 1312, 1334, 1352, 1360, 1376, 1397, 1403, 1412, 1420, 1478, 1489, 1496, 1505, 1510, 1517, 1673, 1775, 2986, 3000, 3014, 3019, 3024, 3033, 3039, 3060, 3080, 3100, 3112, 3118, 3122, 3493, 3568
Zero-point energy: 141.2 kcal/mol
Entropy at 298.15 K (vibrations below 60 cm^-1 counted as 60): 421.7 J/(mol K)
Rotational constants (GHz): 2.250, 0.877, 0.675

25
CC[C@H]1CCC(=O)[C@@H](N)C1 C8H15NO
C -2.2051 -2.0786 0.5119
H -2.8324 -1.1935 0.6026
C 2.2202 0.2648 -0.3983
H -0.5022 -2.7913 -0.5825
O 1.9837 2.6160 -0.7884
H 0.3828 3.6317 1.0096
H -1.4058 -1.5466 -1.4176
H -1.8511 -2.3408 1.5096
N -0.3071 2.9288 0.7737
H -0.6538 3.2016 -0.1387
C -0.6520 0.5838 0.1688
C -0.0312 -0.8059 0.0532
H -2.8355 -2.8928 0.1579
H -1.5029 0.5860 0.8484
C -1.0342 -1.8485 -0.4339
H 0.8511 -0.4953 -1.8788
C 1.1835 -0.7579 -0.8697
H 1.6436 -1.7450 -0.9347
C 0.3413 1.6387 0.6612
H 3.0546 0.3555 -1.0904
H 2.6107 -0.0467 0.5750
H -1.0258 0.8891 -0.8163
C 1.5762 1.6192 -0.2330
H 0.3126 -1.1074 1.0513
H 0.6786 1.3349 1.6591

## CP(C)[C@H](CCCl)N=O, C5H11ClNOP

Vibrational wavenumbers, cm⁻¹: 36, 46, 96, 125, 151, 180, 187, 208, 235, 274, 292, 351, 357, 425, 631, 678, 700, 732, 752, 800, 828, 871, 906, 928, 973, 989, 1044, 1124, 1142, 1194, 1243, 1314, 1323, 1337, 1352, 1393, 1463, 1465, 1470, 1477, 1481, 1499, 1555, 3036, 3041, 3056, 3076, 3100, 3109, 3124, 3126, 3132, 3142, 3166
Zero-point energy: 99.7 kcal/mol
Entropy at 298.15 K (vibrations below 60 cm^-1 counted as 60): 450.3 J/(mol K)
Rotational constants (GHz): 1.967, 0.624, 0.577

20
CP(C)[C@H](CCCl)N=O C5H11ClNOP
H -3.3485 1.5472 0.4458
H 3.2973 -0.8263 -1.1606
O -0.9821 -1.4333 1.1663
P 1.4158 0.4598 -0.3955
H 1.9304 -1.0079 -2.2556
C 2.2192 -0.9779 -1.2057
H 1.9671 -1.9267 -0.7384
C -0.3932 -0.0242 -0.5015
C -1.2773 1.0257 0.1470
H -1.0165 1.9999 -0.2666
H 1.2434 0.7869 2.0083
H 2.8479 0.2612 1.5183
Cl -3.2156 0.8178 -1.7739
H -0.5925 -0.1209 -1.5704
C 1.7820 0.0932 1.3646
H 1.5393 -0.9280 1.6564
H -3.0620 -0.1957 0.3348
N -0.5082 -1.3829 0.0485
C -2.7613 0.7759 -0.0425
H -1.0851 1.0562 1.2207

## O=C/C=C/[C@H](O)CCl, C5H7ClO2

Vibrational wavenumbers, cm⁻¹: 50, 92, 149, 151, 193, 246, 320, 360, 379, 484, 562, 657, 762, 841, 875, 981, 1009, 1020, 1057, 1126, 1168, 1207, 1232, 1270, 1295, 1323, 1374, 1419, 1434, 1476, 1698, 1755, 2918, 2996, 3092, 3146, 3163, 3217, 3809
Zero-point energy: 71.9 kcal/mol
Entropy at 298.15 K (vibrations below 60 cm^-1 counted as 60): 392.2 J/(mol K)
Rotational constants (GHz): 6.602, 0.575, 0.549

15
O=C/C=C/[C@H](O)CCl C5H7ClO2
H 0.0738 -2.4593 -0.9364
Cl -0.1441 -3.1711 1.5287
C 0.3709 0.5625 0.0484
C 0.4906 -0.9232 0.1499
C -0.2224 2.6825 -0.9683
H 1.5405 -1.1776 0.3407
H 0.7354 1.1257 0.9022
C -0.1478 1.2162 -0.9945
H -1.3880 -1.2105 1.1675
H -0.0040 -0.9443 2.2621
C -0.3328 -1.4059 1.3353
O -0.6820 3.3546 -1.8634
H 0.1762 3.1564 -0.0521
O 0.0494 -1.5049 -1.0512
H -0.5156 0.6991 -1.8689